# Vibrations (computed, isolated molecules, harmonic)

## CC(=O)OC[C@H](CC=O)CCO, C8H14O4

Vibrational wavenumbers, cm⁻¹: 34, 45, 61, 69, 103, 125, 148, 174, 187, 219, 241, 268, 299, 408, 418, 478, 526, 546, 608, 641, 693, 724, 811, 861, 902, 943, 971, 997, 1008, 1031, 1074, 1085, 1110, 1130, 1136, 1162, 1209, 1247, 1262, 1286, 1293, 1320, 1356, 1394, 1402, 1410, 1415, 1423, 1432, 1439, 1451, 1481, 1485, 1488, 1516, 1518, 1776, 1801, 2948, 2999, 3008, 3012, 3042, 3046, 3064, 3067, 3090, 3096, 3104, 3142, 3183, 3780
Zero-point energy: 137.6 kcal/mol
Entropy at 298.15 K (vibrations below 60 cm^-1 counted as 60): 492.9 J/(mol K)
Rotational constants (GHz): 1.617, 0.438, 0.381

## O=C(NCO)c1cccc(F)c1, C8H8FNO2

Vibrational wavenumbers, cm⁻¹: 45, 69, 106, 153, 185, 243, 287, 299, 406, 437, 475, 500, 505, 530, 544, 601, 680, 693, 766, 807, 818, 908, 919, 925, 993, 1019, 1022, 1083, 1092, 1101, 1133, 1180, 1238, 1278, 1299, 1327, 1344, 1412, 1446, 1474, 1506, 1519, 1544, 1639, 1660, 1726, 3077, 3150, 3192, 3207, 3221, 3224, 3643, 3794
Zero-point energy: 96.4 kcal/mol
Entropy at 298.15 K (vibrations below 60 cm^-1 counted as 60): 425.7 J/(mol K)
Rotational constants (GHz): 2.268, 0.474, 0.408

## C#C/C=C\C(=O)COC(C)=O, C8H8O3

Vibrational wavenumbers, cm⁻¹: 39, 53, 67, 89, 111, 126, 210, 238, 309, 324, 389, 397, 443, 559, 585, 603, 651, 657, 676, 741, 786, 841, 864, 937, 1001, 1008, 1042, 1071, 1120, 1184, 1259, 1286, 1309, 1402, 1411, 1429, 1455, 1482, 1488, 1641, 1742, 1812, 2156, 3068, 3082, 3140, 3145, 3167, 3183, 3196, 3457
Zero-point energy: 89.2 kcal/mol
Entropy at 298.15 K (vibrations below 60 cm^-1 counted as 60): 451.5 J/(mol K)
Rotational constants (GHz): 2.123, 0.648, 0.554

## CP(C)C(=C=O)Cc1ccco1, C9H11O2P

Vibrational wavenumbers, cm⁻¹: 34, 41, 59, 66, 120, 162, 195, 209, 226, 250, 268, 324, 343, 412, 547, 553, 610, 629, 681, 710, 726, 738, 754, 822, 831, 878, 887, 891, 904, 921, 956, 970, 1029, 1072, 1106, 1176, 1200, 1247, 1286, 1316, 1321, 1333, 1382, 1426, 1463, 1464, 1468, 1479, 1480, 1549, 1640, 2155, 3023, 3029, 3052, 3103, 3113, 3114, 3124, 3133, 3258, 3268, 3292
Zero-point energy: 112.7 kcal/mol
Entropy at 298.15 K (vibrations below 60 cm^-1 counted as 60): 477.0 J/(mol K)
Rotational constants (GHz): 1.381, 0.564, 0.487

## CC(C)(C)c1cccc(C(=O)NCN)c1, C12H18N2O

Vibrational wavenumbers, cm⁻¹: 34, 38, 66, 90, 126, 137, 172, 226, 232, 257, 273, 278, 321, 334, 348, 360, 383, 387, 413, 447, 463, 495, 525, 539, 603, 673, 714, 735, 768, 817, 824, 860, 890, 930, 944, 948, 957, 962, 969, 998, 1016, 1031, 1049, 1055, 1116, 1135, 1138, 1164, 1195, 1245, 1246, 1247, 1293, 1318, 1328, 1350, 1400, 1403, 1405, 1417, 1431, 1457, 1488, 1488, 1490, 1493, 1508, 1513, 1520, 1528, 1545, 1629, 1653, 1667, 1723, 3029, 3030, 3034, 3086, 3104, 3106, 3112, 3112, 3115, 3116, 3141, 3177, 3186, 3201, 3223, 3510, 3599, 3654
Zero-point energy: 179.8 kcal/mol
Entropy at 298.15 K (vibrations below 60 cm^-1 counted as 60): 516.0 J/(mol K)
Rotational constants (GHz): 1.256, 0.291, 0.257